Calculated conformers of FN1CCO[C@@H](c2ccccc2)C1 (isolated molecules, atoms numbered as in the SMILES, hydrogens last, from a machine-learned potential, ±0.4 kJ/mol)

conformer,shape,ΔE (kJ/mol)
1,O5-C6-C7-C8 -148°; F1 on N2 equatorial; C7 on C6 equatorial,0.00
2,O5-C6-C7-C8 32°; F1 on N2 axial; C7 on C6 equatorial,3.69
3,O5-C6-C7-C8 -58°; F1 on N2 equatorial; C7 on C6 axial,8.20
4,O5-C6-C7-C8 -54°; F1 on N2 axial; C7 on C6 equatorial,11.69
5,O5-C6-C7-C8 35°,32.18